Geometry and vibrations of O=C[C@H](Cl)CCc1ccc(F)cc1, C10H10ClFO (calculated, isolated molecules, Å, at the energy minimum):

Vibrational wavenumbers, cm⁻¹: 35, 41, 54, 74, 130, 167, 227, 287, 314, 334, 352, 422, 427, 432, 468, 483, 559, 645, 719, 734, 801, 834, 840, 846, 870, 914, 960, 983, 1001, 1003, 1036, 1085, 1105, 1120, 1179, 1196, 1216, 1237, 1258, 1266, 1321, 1333, 1336, 1370, 1382, 1407, 1452, 1491, 1496, 1554, 1644, 1660, 1778, 2954, 3041, 3051, 3090, 3102, 3127, 3172, 3186, 3215, 3216
Zero-point energy: 467 kJ/mol
Entropy at 298.15 K (vibrations below 60 cm^-1 counted as 60): 466.7 J/(mol K)
Rotational constants (GHz): 1.223, 0.339, 0.325

23
O=C[C@H](Cl)CCc1ccc(F)cc1 C10H10ClFO
C -1.20 2.32 -1.80
C 1.38 -0.59 -0.00
H 0.09 -2.27 -0.46
C 0.03 1.55 0.09
H -1.10 -0.77 1.20
H 2.16 -0.88 -0.71
F -2.02 3.22 -2.36
H -1.17 3.35 0.07
C 0.61 -1.85 0.40
H 1.30 -2.62 0.76
H 0.42 -0.53 -2.55
C 0.07 0.31 -1.96
C -0.43 -1.58 1.48
H -1.09 1.15 -3.58
H 0.61 -2.11 3.37
H 1.87 -0.16 0.87
C -0.77 1.24 -2.55
O 0.41 -0.11 3.17
C 0.49 0.45 -0.64
C 0.24 -1.24 2.79
H 0.34 1.66 1.12
C -0.81 2.49 -0.48
Cl -1.43 -3.03 1.75